Torsional profiles, calculated (isolated molecules, the rest relaxed at each angle, atoms numbered as in the SMILES, hydrogens last, ±0.4 kJ/mol)

**O=[N+]([O-])/C=C/S**

O1-N2-C4-C5 angle (degrees): relative energy (kJ/mol)
-165: 1.3
-150: 5.3
-135: 11.6
-120: 19.3
-105: 26.6
-90: 30.2
-75: 26.3
-60: 19.5
-45: 11.8
-30: 5.5
-15: 1.4
0: 0.0
15: 1.4
30: 5.5
45: 11.8
60: 19.5
75: 26.3
90: 30.2
105: 26.6
120: 19.3
135: 11.6
150: 5.3
165: 1.3
180: 0.0

**FC(F)CCCl**

F1-C2-C4-C5 angle (degrees): relative energy (kJ/mol)
-165: 3.4
-150: 8.2
-135: 13.4
-120: 15.4
-105: 13.0
-90: 7.7
-75: 2.4
-60: 0.0
-45: 1.8
-30: 6.8
-15: 12.5
0: 15.5
15: 12.5
30: 6.8
45: 1.8
60: 0.0
75: 2.4
90: 7.7
105: 13.0
120: 15.4
135: 13.4
150: 8.2
165: 3.4
180: 1.7

**NCC1C=COC=C1**

N1-C2-C3-C4 angle (degrees): relative energy (kJ/mol)
-165: 1.6
-150: 6.5
-135: 11.9
-120: 14.5
-105: 12.2
-90: 6.5
-75: 1.3
-60: 0.4
-45: 4.9
-30: 13.2
-15: 21.8
0: 26.6
15: 21.8
30: 13.2
45: 4.9
60: 0.4
75: 1.3
90: 6.5
105: 12.2
120: 14.5
135: 11.9
150: 6.5
165: 1.6
180: 0.0

**N#CCc1cccc(CCl)c1**

C2-C3-C4-C5 angle (degrees): relative energy (kJ/mol)
-165: 0.0
-150: 0.2
-135: 0.7
-120: 1.4
-105: 1.9
-90: 2.1
-75: 2.0
-60: 1.6
-45: 0.9
-30: 0.4
-15: 0.1
0: 0.1
15: 0.1
30: 0.4
45: 0.9
60: 1.6
75: 2.0
90: 2.1
105: 1.9
120: 1.4
135: 0.7
150: 0.2
165: 0.0
180: 0.2

**N#CCC(=O)[C@@H]1CO1**

C3-C4-C6-C7 angle (degrees): relative energy (kJ/mol)
-165: 4.3
-150: 3.1
-135: 2.6
-120: 3.4
-105: 5.7
-90: 9.9
-75: 16.3
-60: 22.1
-45: 24.5
-30: 22.0
-15: 17.1
0: 12.3
15: 9.2
30: 5.8
45: 1.4
60: 0.0
75: 1.7
90: 4.8
105: 7.5
120: 8.7
135: 8.4
150: 7.8
165: 7.0
180: 5.9